# Calculated reaction thermochemistry (isolated molecules, 298.15 K, ±0.02 to 0.06 eV)

reaction: type, reaction enthalpy (eV)
CSc1c(C(=O)Nc2ncc(F)c(F)n2)ccc2ncccc12 + ClCl ⇌ CSc1c(C(=O)Nc2ncc(F)c(F)n2)ccc2ncc(Cl)cc12 + Cl: chlorination of the aromatic ring, -1.242
CSc1c(C(=O)Nc2ncc(F)c(F)n2)ccc2ncccc12 + OO ⇌ CS(=O)c1c(C(=O)Nc2ncc(F)c(F)n2)ccc2ncccc12 + O: oxidation of the sulfur atom with hydrogen peroxide, -2.171
CSc1c(C(=O)Nc2ncc(F)c(F)n2)ccc2ncccc12 + ClCl ⇌ CSc1c(C(=O)Nc2ncc(F)c(F)n2)ccc2nc(Cl)ccc12 + Cl: chlorination of the aromatic ring, -1.358
CSc1c(C(=O)Nc2ncc(F)c(F)n2)ccc2ncccc12 + O[N+](=O)[O-] ⇌ CSc1c(C(=O)Nc2ncc(F)c(F)n2)c([N+](=O)[O-])cc2ncccc12 + O: nitration of the aromatic ring with nitric acid, -1.224
CSc1c(C(=O)Nc2ncc(F)c(F)n2)ccc2ncccc12 + C ⇌ CSc1c(C)ccc2ncccc12 + O=CNc1ncc(F)c(F)n1: exchange of groups with methane, 0.177
CSc1c(C(=O)Nc2ncc(F)c(F)n2)ccc2ncccc12 + O[N+](=O)[O-] ⇌ CSc1c(C(=O)Nc2nc(F)c(F)c([N+](=O)[O-])n2)ccc2ncccc12 + O: nitration of the aromatic ring with nitric acid, -0.894
CSc1c(C(=O)Nc2ncc(F)c(F)n2)ccc2ncccc12 + ClCl ⇌ O=C(Nc1ncc(F)c(F)n1)c1ccc2ncccc2c1SCCl + Cl: chlorination of a saturated carbon, -1.188
CSc1c(C(=O)Nc2ncc(F)c(F)n2)ccc2ncccc12 + O ⇌ CSc1c(C(=O)O)ccc2ncccc12 + Nc1ncc(F)c(F)n1: hydrolysis of the C(=O)-N bond, -0.090
CN(C)c1cc(O)no1 + ClCl ⇌ CN(CCl)c1cc(O)no1 + Cl: chlorination of a saturated carbon, -1.361
CN(C)c1cc(O)no1 + O[N+](=O)[O-] ⇌ CN(C)c1onc(O)c1[N+](=O)[O-] + O: nitration of the aromatic ring with nitric acid, -1.190
CN(C)c1cc(O)no1 + ClCl ⇌ CN(C)c1onc(O)c1Cl + Cl: chlorination of the aromatic ring, -0.967
CON1CCC(OC(C)=O)CC1 + O ⇌ CC(=O)O + CON1CCC(O)CC1: hydrolysis of the C(=O)-O bond, 0.185
CON1CCC(OC(C)=O)CC1 + ClCl ⇌ CON1CCC(OC(C)=O)C(Cl)C1 + Cl: chlorination of a saturated carbon, -1.286
CON1CCC(OC(C)=O)CC1 + ClCl ⇌ CON1CCC(Cl)(OC(C)=O)CC1 + Cl: chlorination of a saturated carbon, -1.260
CON1CCC(OC(C)=O)CC1 + C ⇌ CC + CON1CCC(OC=O)CC1: exchange of groups with methane, 0.430
NCc1nnc[nH]1 + ClCl ⇌ NC(Cl)c1nnc[nH]1 + Cl: chlorination of a saturated carbon, -1.273
NCc1nnc[nH]1 + C ⇌ CN + Cc1nnc[nH]1: exchange of groups with methane, 0.231
NCc1nnc[nH]1 + O[N+](=O)[O-] ⇌ NCc1nnc([N+](=O)[O-])[nH]1 + O: nitration of the aromatic ring with nitric acid, -1.004
NCc1nnc[nH]1 + ClCl ⇌ NCc1nnc(Cl)[nH]1 + Cl: chlorination of the aromatic ring, -1.135
CC(=O)OCSSCc1ccc(C#N)cc1 + ClCl ⇌ CC(=O)OCSSCc1ccc(C#N)cc1Cl + Cl: chlorination of the aromatic ring, -1.223
CC(=O)OCSSCc1ccc(C#N)cc1 + ClCl ⇌ CC(=O)OC(Cl)SSCc1ccc(C#N)cc1 + Cl: chlorination of a saturated carbon, -1.222
CC(=O)OCSSCc1ccc(C#N)cc1 + ClCl ⇌ N#Cc1ccc(CSSCOC(=O)CCl)cc1 + Cl: chlorination of a saturated carbon, -0.949
CC(=O)OCSSCc1ccc(C#N)cc1 + ClCl ⇌ CC(=O)OCSSCc1ccc(C#N)c(Cl)c1 + Cl: chlorination of the aromatic ring, -1.225
CC(=O)OCSSCc1ccc(C#N)cc1 + O[N+](=O)[O-] ⇌ CC(=O)OCSSCc1ccc(C#N)cc1[N+](=O)[O-] + O: nitration of the aromatic ring with nitric acid, -1.084
CC(=O)OCSSCc1ccc(C#N)cc1 + [H][H] ⇌ CC(=O)OCS + N#Cc1ccc(CS)cc1: cleavage of the disulfide with hydrogen, -0.167
CC(=O)OCSSCc1ccc(C#N)cc1 + O ⇌ CC(=O)O + N#Cc1ccc(CSSCO)cc1: hydrolysis of the C(=O)-O bond, 0.095
CC(=O)OCSSCc1ccc(C#N)cc1 + C ⇌ CSSCOC(C)=O + Cc1ccc(C#N)cc1: exchange of groups with methane, 0.175
CCc1nc(F)cs1 + O[N+](=O)[O-] ⇌ CCc1nc(F)c([N+](=O)[O-])s1 + O: nitration of the aromatic ring with nitric acid, -0.927
CCc1nc(F)cs1 + ClCl ⇌ Fc1csc(CCCl)n1 + Cl: chlorination of a saturated carbon, -1.218
CCc1nc(F)cs1 + ClCl ⇌ CC(Cl)c1nc(F)cs1 + Cl: chlorination of a saturated carbon, -1.248
CCc1nc(F)cs1 + ClCl ⇌ CCc1nc(F)c(Cl)s1 + Cl: chlorination of the aromatic ring, -0.984
CS(=O)COC(=N)CBr + ClCl ⇌ CS(=O)C(Cl)OC(=N)CBr + Cl: chlorination of a saturated carbon, -1.236
CS(=O)COC(=N)CBr + Cl ⇌ CS(=O)COC(=N)CCl + Br: exchange of bromine for chlorine, 0.103
CS(=O)COC(=N)CBr + C ⇌ CCBr + CS(=O)COC=N: exchange of groups with methane, 0.253
CS(=O)COC(=N)CBr + C ⇌ CBr + CC(=N)OCS(C)=O: exchange of groups with methane, 0.038
CS(=O)COC(=N)CBr + N ⇌ CS(=O)COC(=N)CN + Br: exchange of bromine for amino, 0.078
CS(=O)COC(=N)CBr + [H][H] ⇌ CS(=O)COC(N)CBr: hydrogenation of the C=N bond, -0.848
CS(=O)COC(=N)CBr + ClCl ⇌ N=C(CBr)OCS(=O)CCl + Cl: chlorination of a saturated carbon, -1.068
O=C(O)c1cc(-c2ccccc2)on1 ⇌ c1ccc(-c2ccno2)cc1 + O=C=O: loss of carbon dioxide, -0.332
O=C(O)c1cc(-c2ccccc2)on1 + ClCl ⇌ O=C(O)c1noc(-c2ccccc2)c1Cl + Cl: chlorination of the aromatic ring, -0.947
O=C(O)c1cc(-c2ccccc2)on1 + CO ⇌ COC(=O)c1cc(-c2ccccc2)on1 + O: esterification with methanol, -0.212
O=C(O)c1cc(-c2ccccc2)on1 + O[N+](=O)[O-] ⇌ O=C(O)c1cc(-c2ccccc2[N+](=O)[O-])on1 + O: nitration of the aromatic ring with nitric acid, -0.997
O=C(O)c1cc(-c2ccccc2)on1 + CN ⇌ CNC(=O)c1cc(-c2ccccc2)on1 + O: condensation of the acid with methylamine, -0.486
O=C(O)c1cc(-c2ccccc2)on1 + ClCl ⇌ O=C(O)c1cc(-c2ccccc2Cl)on1 + Cl: chlorination of the aromatic ring, -1.159
O=C(O)c1cc(-c2ccccc2)on1 + O[N+](=O)[O-] ⇌ O=C(O)c1cc(-c2cccc([N+](=O)[O-])c2)on1 + O: nitration of the aromatic ring with nitric acid, -1.240